Geometry and vibrations of CS(=O)(=O)/C(=C\c1ccc2ncncc2c1F)c1ccccn1, C16H12FN3O2S (calculated, isolated molecules, Å, at the energy minimum):

35
CS(=O)(=O)/C(=C\c1ccc2ncncc2c1F)c1ccccn1
C 0.686 0.609 0.855
C 2.396 2.034 2.039
O -1.869 0.463 1.432
C -1.881 -1.776 -2.615
C 2.054 0.843 1.395
C 3.699 2.194 2.491
H 5.636 1.253 2.621
C 4.614 1.172 2.285
F 0.131 -2.436 -1.592
H -4.807 -2.393 -4.864
H 1.464 -0.410 -0.739
H -0.134 -0.608 3.349
H -1.352 -3.812 -3.146
H -3.465 1.233 -2.382
C -3.968 -2.199 -4.209
C -0.796 -1.483 -1.767
C 4.181 0.028 1.623
H 3.992 3.107 2.989
N -3.092 -3.230 -4.066
H -1.547 1.670 -0.889
C -1.657 0.707 -1.364
S -0.679 1.132 1.861
H 0.646 0.939 3.822
C -0.255 0.468 3.443
N -3.913 -1.014 -3.653
C -0.664 -0.283 -1.117
C -2.066 -3.009 -3.278
H 4.864 -0.791 1.437
N 2.934 -0.147 1.187
H -1.108 0.701 4.078
C -2.855 -0.779 -2.831
O -0.666 2.565 1.951
C -2.719 0.476 -2.194
C 0.537 -0.037 -0.315
H 1.658 2.812 2.164

Harmonic vibrations (cm^-1): 25, 30, 37, 48, 84, 86, 121, 152, 156, 191, 201, 228, 237, 256, 270, 276, 291, 354, 359, 408, 418, 427, 473, 483, 498, 522, 538, 559, 582, 591, 605, 633, 655, 685, 705, 734, 762, 776, 779, 801, 814, 858, 904, 919, 928, 944, 948, 970, 976, 990, 994, 998, 1010, 1010, 1023, 1073, 1077, 1120, 1136, 1170, 1176, 1188, 1225, 1258, 1270, 1280, 1303, 1318, 1349, 1350, 1355, 1370, 1402, 1415, 1450, 1456, 1462, 1464, 1473, 1503, 1528, 1610, 1612, 1618, 1632, 1664, 1687, 3062, 3152, 3165, 3177, 3182, 3183, 3193, 3195, 3204, 3212, 3217, 3222
Zero-point energy: 6.973 eV
Entropy at 298.15 K (vibrations below 60 cm^-1 counted as 60): 592.4 J/(mol K)
Rotational constants (GHz): 0.551, 0.131, 0.114